## Proton affinity by substituent (computed, gas phase, 298.15 K, machine-learned potential, ±1.7 kJ/mol)

substituent: molecule; product; proton affinity (kJ/mol)
- fluoro: CC(O)CF; CC([OH2+])CF; 775.1
- chloro: CC(O)CCl; CC([OH2+])CCl; 781.4
- H: CC(C)O; CC(C)[OH2+]; 794.8
- difluoromethyl: CC(O)CC(F)F; CC([OH2+])CC(F)F; 799.6
- phenyl: CC(O)Cc1ccccc1; CC([OH2+])Cc1ccccc1; 824.7
- methoxy: COCC(C)O; COCC(C)[OH2+]; 827.7
- benzyl: CC(O)CCc1ccccc1; CC([OH2+])CCc1ccccc1; 849.3
- 2-hydroxyethyl: CC(O)CCCO; CC([OH2+])CCCO; 894.3